A distorted molecule: calculated forces (kcal/mol/Å, ±0.2) and positions (Å); atoms in the order of the SMILES, hydrogens last

# Br/C=C/C=C\C=C\Cc1ccccc1

Energy above the relaxed shape: 9.4 kcal/mol

atom	Fx (kcal/mol/Å)	Fy (kcal/mol/Å)	Fz (kcal/mol/Å)	x (Å)	y (Å)	z (Å)
Br1	2.9	-4.4	-5.2	-4.804	-0.758	1.916
C2	-6.0	0.6	14.2	-3.851	-1.964	0.804
C3	5.3	-14.1	-15.3	-2.609	-1.719	0.394
C4	25.9	45.6	14.2	-1.892	-2.683	-0.452
C5	-38.4	-20.2	19.6	-0.642	-2.458	-0.963
C6	38.7	10.0	-36.7	0.169	-1.322	-0.690
C7	-23.5	3.2	24.6	1.408	-1.193	-1.266
C8	18.5	-24.8	-62.8	2.307	0.007	-1.062
C9	-10.3	25.0	58.8	1.747	1.089	-0.298
C10	-22.6	16.6	-34.3	0.999	2.100	-0.857
C11	20.6	-15.7	10.5	0.378	3.120	-0.116
C12	-6.0	-2.1	45.9	0.587	3.151	1.247
C13	-0.8	3.3	-11.7	1.339	2.117	1.886
C14	-18.3	29.1	-9.3	1.921	1.094	1.113
H15	-3.2	0.8	-3.0	-4.363	-2.899	0.646
H16	4.3	7.8	1.3	-2.147	-0.790	0.655
H17	-14.2	-27.2	-10.9	-2.372	-3.600	-0.603
H18	10.4	-3.6	-6.9	-0.253	-3.263	-1.553
H19	-0.7	4.1	8.7	-0.246	-0.486	-0.162
H20	-0.9	3.3	1.3	1.804	-2.017	-1.858
H21	2.6	-0.7	1.9	3.251	-0.333	-0.640
H22	-2.4	-11.4	19.7	2.562	0.405	-2.090
H23	7.1	-5.7	17.0	0.816	2.127	-1.951
H24	-5.1	6.2	-8.0	-0.213	3.874	-0.584
H25	15.0	-21.4	-22.9	0.107	3.933	1.908
H26	-1.7	1.7	-15.3	1.467	2.116	2.978
H27	2.8	-6.3	4.6	2.513	0.328	1.572